# Bond dissociation enthalpy by substituent, calculated (gas phase, 298.15 K, machine-learned potential, ±0.02 eV)

| substituent | molecule | product | bond dissociation enthalpy (eV) |
| --- | --- | --- | --- |
| ethyl | CCCNC(=O)NCCc1ccccc1 | CCC[NH] + O=[C]NCCc1ccccc1 | 4.103 |
| fluoro | O=C(NCF)NCCc1ccccc1 | O=[C]NCCc1ccccc1 + [NH]CF | 4.103 |
| isopropyl | CC(C)CNC(=O)NCCc1ccccc1 | CC(C)C[NH] + O=[C]NCCc1ccccc1 | 4.115 |
| chloro | O=C(NCCl)NCCc1ccccc1 | O=[C]NCCc1ccccc1 + [NH]CCl | 4.151 |
| acetamido | CC(=O)NCNC(=O)NCCc1ccccc1 | CC(=O)NC[NH] + O=[C]NCCc1ccccc1 | 4.265 |

| substituent | molecule | product | bond dissociation enthalpy (eV) |
| --- | --- | --- | --- |
| aminomethyl | NCCOC(=O)C(O)CO | NCCOC(=O)C([O])CO + [H] | 4.780 |
| ethyl | CCCOC(=O)C(O)CO | CCCOC(=O)C([O])CO + [H] | 4.826 |
| methyl | CCOC(=O)C(O)CO | CCOC(=O)C([O])CO + [H] | 4.827 |
| cyano | N#CCOC(=O)C(O)CO | N#CCOC(=O)C([O])CO + [H] | 4.829 |
| carbamoyl | NC(=O)COC(=O)C(O)CO | NC(=O)COC(=O)C([O])CO + [H] | 4.846 |

| substituent | molecule | product | bond dissociation enthalpy (eV) |
| --- | --- | --- | --- |
| hydroxy | Cc1ccc(C(O)C(=O)CO)cc1 | Cc1ccc([C](O)C(=O)CO)cc1 + [H] | 3.214 |
| H | CC(=O)C(O)c1ccc(C)cc1 | CC(=O)[C](O)c1ccc(C)cc1 + [H] | 3.263 |
| propynyl | CC#CCC(=O)C(O)c1ccc(C)cc1 | CC#CCC(=O)[C](O)c1ccc(C)cc1 + [H] | 3.269 |
| methoxycarbonyl | COC(=O)CC(=O)C(O)c1ccc(C)cc1 | COC(=O)CC(=O)[C](O)c1ccc(C)cc1 + [H] | 3.269 |
| allyl | C=CCCC(=O)C(O)c1ccc(C)cc1 | C=CCCC(=O)[C](O)c1ccc(C)cc1 + [H] | 3.285 |